Conformers of CO[C@@H](O)C(=O)CO, calculated (gas phase, atoms numbered as in the SMILES, hydrogens last, ±0.004 eV)

| conformer | shape | energy above the lowest (eV) |
| --- | --- | --- |
| 1 | C1-O2-C3-O4 63°; O2-C3-O4-H13 99°; O2-C3-C5-O6 -119°; C3-C5-C7-O8 178°; C5-C7-O8-H16 5°; hydrogen bond O4-H···O6 2.08 Å; hydrogen bond O8-H···O6 2.08 Å | 0.000 |
| 2 | C1-O2-C3-O4 64°; O2-C3-O4-H13 99°; O2-C3-C5-O6 -117°; C3-C5-C7-O8 7°; C5-C7-O8-H16 -56°; hydrogen bond O4-H···O6 2.05 Å; hydrogen bond O8-H···O2 2.12 Å | 0.029 |
| 3 | C1-O2-C3-O4 71°; O2-C3-O4-H13 64°; O2-C3-C5-O6 121°; C3-C5-C7-O8 -6°; C5-C7-O8-H16 62°; hydrogen bond O4-H···O8 2.06 Å; hydrogen bond O8-H···O2 2.14 Å | 0.070 |
| 4 | C1-O2-C3-O4 162°; O2-C3-O4-H13 -50°; O2-C3-C5-O6 90°; C3-C5-C7-O8 171°; C5-C7-O8-H16 5°; hydrogen bond O8-H···O6 2.05 Å | 0.139 |
| 5 | C1-O2-C3-O4 67°; O2-C3-O4-H13 -167°; O2-C3-C5-O6 157°; C3-C5-C7-O8 -174°; C5-C7-O8-H16 -2°; hydrogen bond O8-H···O6 2.05 Å | 0.145 |